Bond dissociation enthalpy by substituent (computed, gas phase, 298.15 K, ±2 kJ/mol)

substituent,molecule,product,bond dissociation enthalpy (kJ/mol)
phenyl,O=C(CC(=O)OO)NCc1ccccc1,O=C(CC(=O)OO)N[CH]c1ccccc1 + [H],345
ethynyl,C#CCNC(=O)CC(=O)OO,C#C[CH]NC(=O)CC(=O)OO + [H],345
dimethylamino,CN(C)CNC(=O)CC(=O)OO,CN(C)[CH]NC(=O)CC(=O)OO + [H],383
amino,NCNC(=O)CC(=O)OO,N[CH]NC(=O)CC(=O)OO + [H],390
ethyl,CCCNC(=O)CC(=O)OO,CC[CH]NC(=O)CC(=O)OO + [H],391
H,CNC(=O)CC(=O)OO,[CH2]NC(=O)CC(=O)OO + [H],392
hydroxymethyl,O=C(CC(=O)OO)NCCO,O=C(CC(=O)OO)N[CH]CO + [H],394

substituent,molecule,product,bond dissociation enthalpy (kJ/mol)
4-pyridyl,COc1ccc(CCC(Cl)c2ccncc2)cc1,COc1ccc([CH]CC(Cl)c2ccncc2)cc1 + [H],369
H,COc1ccc(CCCCl)cc1,COc1ccc([CH]CCCl)cc1 + [H],370
ethynyl,C#CC(Cl)CCc1ccc(OC)cc1,C#CC(Cl)C[CH]c1ccc(OC)cc1 + [H],371
dimethylamino,COc1ccc(CCC(Cl)N(C)C)cc1,COc1ccc([CH]CC(Cl)N(C)C)cc1 + [H],372
ethyl,CCC(Cl)CCc1ccc(OC)cc1,CCC(Cl)C[CH]c1ccc(OC)cc1 + [H],372
acetyl,COc1ccc(CCC(Cl)C(C)=O)cc1,COc1ccc([CH]CC(Cl)C(C)=O)cc1 + [H],373

substituent,molecule,product,bond dissociation enthalpy (kJ/mol)
dimethylamino,CC(=O)NC(c1ccccc1)N(C)C,CC(=O)NC(c1[c]cccc1)N(C)C + [H],467
H,CC(=O)NCc1ccccc1,CC(=O)NCc1[c]cccc1 + [H],470
nitro,CC(=O)NC(c1ccccc1)[N+](=O)[O-],CC(=O)NC(c1[c]cccc1)[N+](=O)[O-] + [H],470
carboxy,CC(=O)NC(C(=O)O)c1ccccc1,CC(=O)NC(C(=O)O)c1[c]cccc1 + [H],471
methylthio,CSC(NC(C)=O)c1ccccc1,CSC(NC(C)=O)c1[c]cccc1 + [H],474
methylsulfonyl,CC(=O)NC(c1ccccc1)S(C)(=O)=O,CC(=O)NC(c1[c]cccc1)S(C)(=O)=O + [H],475
methoxycarbonyl,COC(=O)C(NC(C)=O)c1ccccc1,COC(=O)C(NC(C)=O)c1[c]cccc1 + [H],475